Calculated enthalpies of homolysis (gas phase, 298.15 K, machine-learned potential, ±1.8 kJ/mol)

**NC(=O)C=CBr**

bond: radicals formed; enthalpy of homolysis (kJ/mol)
N-H: [NH]C(=O)C=CBr + hydrogen atom, [H]; 467.7
C-H: NC(=O)[C]=CBr + hydrogen atom, [H]; 465.1
C-H: NC(=O)C=[C]Br + hydrogen atom, [H]; 457.1
C-N: amino radical, [NH2] + O=[C]C=CBr; 412.9
C-C: N[C]=O + [CH]=CBr; 408.5
C-Br: [CH]=CC(N)=O + bromine atom, [Br]; 333.7

**OB(O)C=CBr**

B-O: hydroxyl radical, [OH] + O[B]C=CBr; 627.0
C-B: O[B]O + [CH]=CBr; 487.9
O-H: [O]B(O)C=CBr + hydrogen atom, [H]; 486.1
C-H: OB(O)C=[C]Br + hydrogen atom, [H]; 445.9
C-H: OB(O)[C]=CBr + hydrogen atom, [H]; 437.4
C-Br: [CH]=CB(O)O + bromine atom, [Br]; 333.2

**OCCC=CBr**

C-H: OCCC=[C]Br + hydrogen atom, [H]; 453.9
C-H: OCC[C]=CBr + hydrogen atom, [H]; 444.2
O-H: [O]CCC=CBr + hydrogen atom, [H]; 440.8
C-C: [CH2]CO + [CH]=CBr; 422.6
C-O: hydroxyl radical, [OH] + [CH2]CC=CBr; 397.2
C-H: O[CH]CC=CBr + hydrogen atom, [H]; 396.3
C-H: OC[CH]C=CBr + hydrogen atom, [H]; 362.7
C-Br: [CH]=CCCO + bromine atom, [Br]; 336.5
C-C: [CH2]O + [CH2]C=CBr; 298.8

**[SiH3]C=CBr**

C-H: [SiH3]C=[C]Br + hydrogen atom, [H]; 445.4
C-H: [SiH3][C]=CBr + hydrogen atom, [H]; 429.5
C-Si: [SiH3] + [CH]=CBr; 406.7
Si-H: [SiH2]C=CBr + hydrogen atom, [H]; 378.4
C-Br: [CH]=C[SiH3] + bromine atom, [Br]; 328.2